# Reaction energies (computed, isolated molecules, 298.15 K, machine-learned potential, ±3 kJ/mol)

reaction	reaction enthalpy (kJ/mol)	ΔG (kJ/mol)
COCC(=O)c1cccc(NC(C)=O)c1 + methylamine, CN = CN=C(COC)c1cccc(NC(C)=O)c1 + water, O	1.2	6.8
ethyloxirane, CCC1CO1 + chlorine, ClCl = ClCCC1CO1 + hydrogen chloride, Cl	-119.4	-117.6
CC(=O)Nc1ccncc1C(N)=O + chlorine, ClCl = NC(=O)c1cnccc1NC(=O)CCl + hydrogen chloride, Cl	-104.6	-99.4